## Isomers (calculated, gas phase, 298.15 K)

### C7H17N3O (±0.9 kJ/mol)

isomer                        ΔH relative to the lowest isomer listed (kJ/mol)
CN(C)[C@@]1(O)CC[C@@H](NN)C1  5.5
CN(C)[C@@]1(O)CC[C@H](NN)C1   0.0

### C7H14ClN4P (±1 kJ/mol)

isomer                              ΔH relative to the lowest isomer listed (kJ/mol)
CC(C)C[P@@](C)[C@@H](Cl)c1nn[nH]n1  1.9
CC(C)C[P@@](C)[C@H](Cl)c1nn[nH]n1   0.0

### C6H14N2O (±1.7 kJ/mol)

isomer                 ΔH relative to the lowest isomer listed (kJ/mol)
CN(C)[C@@H]1CCN(O)C1   285.4
CN(C)N1CCOCC1          263.1
CCN1CCN(O)CC1          256.0
CC(=O)NCCN(C)C         72.5
CNC(=O)[C@@H](N)C(C)C  19.7
NCCCCCC(N)=O           17.1
CCCNC(=O)NCC           3.5
CCC[C@@H](N)CC(N)=O    0.0

### C4H7NO2 (±0.7 kJ/mol)

isomer                 ΔH relative to the lowest isomer listed (kJ/mol)
C1N[C@@H]2CO[C@H]2O1   201.7
C1N[C@@H]2CO[C@@H]2O1  0.0

### C16H14ClN (±3 kJ/mol)

isomer                            ΔH relative to the lowest isomer listed (kJ/mol)
Cc1ccc(/N=C/C=C/c2ccc(Cl)cc2)cc1  61.3
N#Cc1ccc(CCCc2ccc(Cl)cc2)cc1      0.0

### C12H13NO3 (±1.1 kJ/mol)

isomer                             ΔH relative to the lowest isomer listed (kJ/mol)
COc1ccc(CC(=O)/N=C/[C@@H]2CO2)cc1  0.3
COc1ccc(CC(=O)/N=C\[C@@H]2CO2)cc1  0.0

### C6H10O3 (±0.8 kJ/mol)

isomer             ΔH relative to the lowest isomer listed (kJ/mol)
C/C(=C/CCO)C(=O)O  0.3
C/C(=C\CCO)C(=O)O  0.0

### C11H14O2 (±2 kJ/mol)

isomer                            ΔH relative to the lowest isomer listed (kJ/mol)
CC#C[C@@H]1CC[C@@H](CC(C)=O)C1=O  78.4
COc1ccc([C@@H](C)CC=O)cc1         0.0